Vibrations of C#CCC[C@@](C)(OCC)[C@@H]1C[C@@H](C(C)=O)O[C@@]1(Cl)C(F)(F)F, C15H20ClF3O3 (computed, gas phase, harmonic)

Vibrational wavenumbers, cm⁻¹: 16, 26, 44, 47, 50, 60, 66, 80, 114, 130, 135, 146, 167, 172, 188, 213, 214, 240, 258, 266, 274, 281, 298, 318, 332, 348, 372, 376, 396, 424, 441, 466, 486, 537, 541, 562, 575, 615, 640, 644, 650, 688, 730, 756, 768, 782, 820, 833, 884, 902, 945, 959, 964, 979, 991, 995, 1010, 1044, 1048, 1059, 1081, 1108, 1121, 1135, 1138, 1146, 1184, 1187, 1203, 1213, 1215, 1236, 1251, 1260, 1302, 1310, 1317, 1324, 1334, 1344, 1364, 1374, 1397, 1400, 1403, 1407, 1428, 1435, 1470, 1480, 1483, 1489, 1492, 1496, 1506, 1509, 1515, 1539, 1775, 2176, 3007, 3038, 3047, 3049, 3053, 3056, 3064, 3065, 3069, 3099, 3100, 3125, 3128, 3130, 3134, 3143, 3165, 3169, 3170, 3464
Zero-point energy: 209.0 kcal/mol
Entropy at 298.15 K (vibrations below 60 cm^-1 counted as 60): 682.0 J/(mol K)
Rotational constants (GHz): 0.317, 0.222, 0.174